Reaction enthalpies from bond strengths (computed, isolated molecules, 298.15 K, bond dissociation enthalpies in kcal/mol, ±0.5 kcal/mol)

CCCC(=O)CCl + hydrogen fluoride (F) -> O=C(F)CCl + propane (CCC); broken C-C in CCCC(=O)CCl 84.2, F-H in hydrogen fluoride (F) 136.3; formed C-F in O=C(F)CCl 117.8, C-H in propane (CCC) 101.4; ΔH 220.5 - 219.2 = 1.3 kcal/mol

CC1CCCCC1C + ammonia (N) -> CC1CCCCC1CN + hydrogen ([H][H]); broken C-H in CC1CCCCC1C 101.5, N-H in ammonia (N) 107.2; formed C-N in CC1CCCCC1CN 84.9, H-H in hydrogen ([H][H]) 104.1; ΔH 208.7 - 189.0 = 19.7 kcal/mol